## Computed tautomers (isolated molecules, 298.15 K, ±1.7 kJ/mol)

tautomer A: tautomer B | ΔH (A to B) (kJ/mol) | ΔG (A to B) (kJ/mol)
- O=C1OC(O)CC1Br: OC1=C(Br)CC(O)O1 | 95 | 93
- O=NOc1ccc(S)cc1: O=NOC1=CCC(=S)C=C1 | 104 | 106